# Reaction enthalpies from bond strengths (calculated, gas phase, 298.15 K, bond dissociation enthalpies in kJ/mol, ±3 kJ/mol)

NCC=CC(=O)CCc1ccccc1 + chlorine (ClCl) → NCC=CC(=O)CCc1ccccc1Cl + hydrogen chloride (Cl): ΔH -123.7 kJ/mol
  broken: C-H in NCC=CC(=O)CCc1ccccc1 470.3, Cl-Cl in chlorine (ClCl) 242.0
  formed: C-Cl in NCC=CC(=O)CCc1ccccc1Cl 404.9, H-Cl in hydrogen chloride (Cl) 431.1

CC(=O)OC(=O)COc1ccccc1 + hydrogen peroxide (OO) → O=C(O)COc1ccccc1 + peracetic acid (CC(=O)OO): ΔH -55.9 kJ/mol
  broken: C-O in CC(=O)OC(=O)COc1ccccc1 379.2, O-O in hydrogen peroxide (OO) 209.5
  formed: C-O in O=C(O)COc1ccccc1 453.0, O-O in peracetic acid (CC(=O)OO) 191.6